Deprotonation enthalpies of O=CCC#CCCO, computed (gas phase, 298.15 K, ±0.5 kcal/mol)

| ion formed | atom | deprotonation enthalpy (kcal/mol) |
| --- | --- | --- |
| O=C[CH-]C#CCCO | C | 342.1 |
| O=CCC#CCC[O-] | O | 369.9 |